## Proton affinities, computed (isolated molecules, 298.15 K, machine-learned potential, ±0.03 eV)

### N#Cc1ccc(-c2ccc(Br)s2)cc1

ion formed	atom	proton affinity (eV)
[NH+]#Cc1ccc(-c2ccc(Br)s2)cc1	N	8.580

### N#Cc1ccc(-c2ccc(C3CC3)s2)cc1

ion formed	atom	proton affinity (eV)
[NH+]#Cc1ccc(-c2ccc(C3CC3)s2)cc1	N	8.751

### N#Cc1ccc(-c2ccc(CF)s2)cc1

ion formed	atom	proton affinity (eV)
[NH+]#Cc1ccc(-c2ccc(CF)s2)cc1	N	8.577

### N#Cc1ccc(-c2ccc(Cl)cc2)s1

ion formed	atom	proton affinity (eV)
[NH+]#Cc1ccc(-c2ccc(Cl)cc2)s1	N	8.562

### N#Cc1ccc(-c2ccccc2)s1

ion formed	atom	proton affinity (eV)
[NH+]#Cc1ccc(-c2ccccc2)s1	N	8.632